# Reaction energies (computed, isolated molecules, 298.15 K, from a machine-learned potential, ±3 kJ/mol)

reaction: ΔH (kJ/mol), ΔG (kJ/mol)
- COC1(F)SC1[N+](=O)[O-] + chlorine (ClCl) -> O=[N+]([O-])C1SC1(F)OCCl + hydrogen chloride (Cl): -112, -109